Calculated conformers of COC/C(CCl)=N\O (gas phase, atoms numbered as in the SMILES, hydrogens last, ±0.4 kJ/mol)

conformer	shape	energy above the lowest (kJ/mol)
1	C1-O2-C3-C4 175°; O2-C3-C4-C5 -28°; C3-C4-C5-Cl6 -68°; C4-N7-O8-H16 -178°	0.00
2	C1-O2-C3-C4 74°; O2-C3-C4-C5 66°; C3-C4-C5-Cl6 69°; C4-N7-O8-H16 -180°	2.43
3	C1-O2-C3-C4 -177°; O2-C3-C4-C5 2°; C3-C4-C5-Cl6 180°; C4-N7-O8-H16 -180°	10.15